**Calculated electron affinities of radicals (isolated molecules, 298.15 K, from a machine-learned potential, ±2 kJ/mol)**

radical: anion | electron affinity (kJ/mol)
CC[N]C(=O)NCC#N: CC[N-]C(=O)NCC#N | 281
CCNC(=O)[N]CC#N: CCNC(=O)[N-]CC#N | 294
CCNC(=O)N[CH]C#N: CCNC(=O)N[CH-]C#N | 179
CC[N]C(=O)NCC(C)=O: CC[N-]C(=O)NCC(C)=O | 255
CCNC(=O)[N]CC(C)=O: CCNC(=O)[N-]CC(C)=O | 269
CCNC(=O)N[CH]C(C)=O: CCNC(=O)N[CH-]C(C)=O | 183
[CH2]C(=O)CNC(=O)NCC: [CH2-]C(=O)CNC(=O)NCC | 245